# Calculated bond lengths and angles (isolated molecules, atoms numbered as in the SMILES, hydrogens last)

## C=CC/C(=C\OC)C1CC1

| bond | length (Å) |
| --- | --- |
| C1=C2 | 1.332 |
| C2-C3 | 1.501 |
| C3-C4 | 1.507 |
| C4=C5 | 1.335 |
| C5-O6 | 1.364 |
| O6-C7 | 1.415 |
| C4-C8 | 1.483 |
| C8-C9 | 1.507 |
| C9-C10 | 1.505 |
| C10-C8 | 1.500 |

| angle | value (degrees) |
| --- | --- |
| C1-C2-C3 | 124.6 |
| C2-C3-C4 | 111.0 |
| C3-C4-C5 | 121.8 |
| C3-C4-C8 | 116.8 |
| C5-C4-C8 | 121.3 |
| C4-C5-O6 | 122.1 |
| C5-O6-C7 | 113.5 |
| C4-C8-C9 | 119.3 |
| C4-C8-C10 | 122.0 |
| C9-C8-C10 | 60.1 |
| C8-C9-C10 | 59.7 |
| C9-C10-C8 | 60.2 |

## C=CC/C(=C/Oc1ccccc1)C1CC1

| bond | length (Å) |
| --- | --- |
| C1=C2 | 1.332 |
| C2-C3 | 1.501 |
| C3-C4 | 1.508 |
| C4=C5 | 1.335 |
| C5-O6 | 1.371 |
| O6-C7 | 1.370 |
| C7:C8 | 1.393 |
| C8:C9 | 1.386 |
| C9:C10 | 1.394 |
| C10:C11 | 1.388 |
| C11:C12 | 1.394 |
| C4-C13 | 1.485 |
| C13-C14 | 1.509 |
| C14-C15 | 1.503 |
| C12:C7 | 1.390 |
| C15-C13 | 1.498 |

| angle | value (degrees) |
| --- | --- |
| C1-C2-C3 | 124.3 |
| C2-C3-C4 | 111.6 |
| C3-C4-C5 | 119.3 |
| C3-C4-C13 | 116.9 |
| C5-C4-C13 | 123.7 |
| C4-C5-O6 | 122.4 |
| C5-O6-C7 | 117.1 |
| O6-C7-C8 | 116.2 |
| O6-C7-C12 | 123.1 |
| C8-C7-C12 | 120.7 |
| C7-C8-C9 | 119.5 |
| C8-C9-C10 | 120.5 |
| C9-C10-C11 | 119.4 |
| C10-C11-C12 | 120.7 |

## C=CC/C(=C\Oc1ccccc1)C1CC1

| bond | length (Å) |
| --- | --- |
| C1=C2 | 1.332 |
| C2-C3 | 1.501 |
| C3-C4 | 1.507 |
| C4=C5 | 1.333 |
| C5-O6 | 1.375 |
| O6-C7 | 1.370 |
| C7:C8 | 1.392 |
| C8:C9 | 1.386 |
| C9:C10 | 1.393 |
| C10:C11 | 1.388 |
| C11:C12 | 1.393 |
| C4-C13 | 1.484 |
| C13-C14 | 1.508 |
| C14-C15 | 1.504 |
| C12:C7 | 1.390 |
| C15-C13 | 1.500 |

| angle | value (degrees) |
| --- | --- |
| C1-C2-C3 | 124.5 |
| C2-C3-C4 | 111.3 |
| C3-C4-C5 | 122.4 |
| C3-C4-C13 | 116.5 |
| C5-C4-C13 | 121.1 |
| C4-C5-O6 | 121.7 |
| C5-O6-C7 | 116.9 |
| O6-C7-C8 | 116.4 |
| O6-C7-C12 | 122.9 |
| C8-C7-C12 | 120.7 |
| C7-C8-C9 | 119.5 |
| C8-C9-C10 | 120.5 |
| C9-C10-C11 | 119.4 |
| C10-C11-C12 | 120.7 |

## C=CC/C(=C\SC)C1CC1

| bond | length (Å) |
| --- | --- |
| C1=C2 | 1.332 |
| C2-C3 | 1.502 |
| C3-C4 | 1.507 |
| C4=C5 | 1.340 |
| C5-S6 | 1.751 |
| S6-C7 | 1.802 |
| C4-C8 | 1.485 |
| C8-C9 | 1.509 |
| C9-C10 | 1.505 |
| C10-C8 | 1.497 |

| angle | value (degrees) |
| --- | --- |
| C1-C2-C3 | 124.4 |
| C2-C3-C4 | 110.9 |
| C3-C4-C5 | 122.6 |
| C3-C4-C8 | 115.5 |
| C5-C4-C8 | 121.8 |
| C4-C5-S6 | 124.4 |
| C5-S6-C7 | 99.2 |
| C4-C8-C9 | 119.0 |
| C4-C8-C10 | 122.1 |
| C9-C8-C10 | 60.1 |
| C8-C9-C10 | 59.6 |
| C9-C10-C8 | 60.3 |

## C=CC/C(=C/[SiH3])C1CC1

| bond | length (Å) |
| --- | --- |
| C1=C2 | 1.332 |
| C2-C3 | 1.501 |
| C3-C4 | 1.512 |
| C4=C5 | 1.343 |
| C5-Si6 | 1.858 |
| C4-C7 | 1.491 |
| C7-C8 | 1.506 |
| C8-C9 | 1.504 |
| C9-C7 | 1.501 |

| angle | value (degrees) |
| --- | --- |
| C1-C2-C3 | 124.4 |
| C2-C3-C4 | 111.4 |
| C3-C4-C5 | 121.7 |
| C3-C4-C7 | 114.6 |
| C5-C4-C7 | 123.7 |
| C4-C5-Si6 | 127.2 |
| C4-C7-C8 | 119.0 |
| C4-C7-C9 | 122.0 |
| C8-C7-C9 | 60.0 |
| C7-C8-C9 | 59.8 |
| C8-C9-C7 | 60.2 |

## C=CC/C(=C\[SiH3])C1CC1

| bond | length (Å) |
| --- | --- |
| C1=C2 | 1.332 |
| C2-C3 | 1.502 |
| C3-C4 | 1.512 |
| C4=C5 | 1.343 |
| C5-Si6 | 1.856 |
| C4-C7 | 1.486 |
| C7-C8 | 1.496 |
| C8-C9 | 1.503 |
| C9-C7 | 1.512 |

| angle | value (degrees) |
| --- | --- |
| C1-C2-C3 | 124.3 |
| C2-C3-C4 | 111.2 |
| C3-C4-C5 | 122.5 |
| C3-C4-C7 | 113.7 |
| C5-C4-C7 | 123.8 |
| C4-C5-Si6 | 125.2 |
| C4-C7-C8 | 122.7 |
| C4-C7-C9 | 118.7 |
| C8-C7-C9 | 60.0 |
| C7-C8-C9 | 60.5 |
| C8-C9-C7 | 59.5 |